Computed electron affinities of radicals (gas phase, 298.15 K, ±0.4 kcal/mol):

{"radical": "[CH2]C(=O)NC(=C)C", "anion": "C=C(C)NC([CH2-])=O", "electron_affinity_kcal_per_mol": 39.6}
{"radical": "[CH2]C(=O)OC(=C)C", "anion": "C=C(C)OC([CH2-])=O", "electron_affinity_kcal_per_mol": 46.3}
{"radical": "C=C(C)[N]C(C)=O", "anion": "C=C(C)[N-]C(C)=O", "electron_affinity_kcal_per_mol": 53.8}